# Bonds broken and formed (calculated, isolated molecules, 298.15 K, bond dissociation enthalpies in kJ/mol, ±2 kJ/mol)

C#Cc1nc(C)cs1 + methane, C -> C#Cc1nc(CC)cs1 + hydrogen, [H][H]: ΔH 52.9 kJ/mol
  broken: C-H in C#Cc1nc(C)cs1 381.0, C-H in methane, C 438.0
  formed: C-C in C#Cc1nc(CC)cs1 330.7, H-H in hydrogen, [H][H] 435.4